**Computed reaction energies (isolated molecules, 298.15 K, from a machine-learned potential, ±0.03 eV)**

reaction	type	ΔH (eV)	ΔG (eV)	log10 K
C=CCCNC(=O)C(N)Cl + BrBr = NC(Cl)C(=O)NCCC(Br)CBr	addition of bromine to the C=C bond	-1.131	-0.595	10.1
CCCC(N)CC#N + ClCl = CCCC(N)C(Cl)C#N + Cl	chlorination of a saturated carbon	-1.030	-1.012	17.1